Effects of one substituent (computed, gas phase, 298.15 K, ±2 kJ/mol):

Bond dissociation enthalpy:

| substituent | molecule | product | bond dissociation enthalpy (kJ/mol) |
| --- | --- | --- | --- |
| H | CCCOC(=O)c1ccccc1 | CCCOC(=O)c1[c]cccc1 + [H] | 475 |
| aminomethyl | CCCOC(=O)c1cccc(CN)c1 | CCCOC(=O)c1[c]ccc(CN)c1 + [H] | 476 |
| acetyl | CCCOC(=O)c1cccc(C(C)=O)c1 | CCCOC(=O)c1[c]ccc(C(C)=O)c1 + [H] | 476 |
| hydroxymethyl | CCCOC(=O)c1cccc(CO)c1 | CCCOC(=O)c1[c]ccc(CO)c1 + [H] | 476 |
| formyl | CCCOC(=O)c1cccc(C=O)c1 | CCCOC(=O)c1[c]ccc(C=O)c1 + [H] | 476 |
| ethyl | CCCOC(=O)c1cccc(CC)c1 | CCCOC(=O)c1[c]ccc(CC)c1 + [H] | 476 |
| isopropyl | CCCOC(=O)c1cccc(C(C)C)c1 | CCCOC(=O)c1[c]ccc(C(C)C)c1 + [H] | 476 |
| carbamoyl | CCCOC(=O)c1cccc(C(N)=O)c1 | CCCOC(=O)c1[c]ccc(C(N)=O)c1 + [H] | 476 |
| methyl | CCCOC(=O)c1cccc(C)c1 | CCCOC(=O)c1[c]ccc(C)c1 + [H] | 476 |
| tert-butyl | CCCOC(=O)c1cccc(C(C)(C)C)c1 | CCCOC(=O)c1[c]ccc(C(C)(C)C)c1 + [H] | 477 |
| methoxycarbonyl | CCCOC(=O)c1cccc(C(=O)OC)c1 | CCCOC(=O)c1[c]ccc(C(=O)OC)c1 + [H] | 477 |
| vinyl | C=Cc1cccc(C(=O)OCCC)c1 | C=Cc1cc[c]c(C(=O)OCCC)c1 + [H] | 477 |
| phenyl | CCCOC(=O)c1cccc(-c2ccccc2)c1 | CCCOC(=O)c1[c]ccc(-c2ccccc2)c1 + [H] | 477 |
| carboxy | CCCOC(=O)c1cccc(C(=O)O)c1 | CCCOC(=O)c1[c]ccc(C(=O)O)c1 + [H] | 477 |
| ethynyl | C#Cc1cccc(C(=O)OCCC)c1 | C#Cc1cc[c]c(C(=O)OCCC)c1 + [H] | 477 |
| cyclopropyl | CCCOC(=O)c1cccc(C2CC2)c1 | CCCOC(=O)c1[c]ccc(C2CC2)c1 + [H] | 478 |
| acetoxy | CCCOC(=O)c1cccc(OC(C)=O)c1 | CCCOC(=O)c1[c]ccc(OC(C)=O)c1 + [H] | 478 |
| methylthio | CCCOC(=O)c1cccc(SC)c1 | CCCOC(=O)c1[c]ccc(SC)c1 + [H] | 478 |
| trifluoromethyl | CCCOC(=O)c1cccc(C(F)(F)F)c1 | CCCOC(=O)c1[c]ccc(C(F)(F)F)c1 + [H] | 478 |
| mercapto | CCCOC(=O)c1cccc(S)c1 | CCCOC(=O)c1[c]ccc(S)c1 + [H] | 478 |
| acetamido | CCCOC(=O)c1cccc(NC(C)=O)c1 | CCCOC(=O)c1[c]ccc(NC(C)=O)c1 + [H] | 478 |
| cyano | CCCOC(=O)c1cccc(C#N)c1 | CCCOC(=O)c1[c]ccc(C#N)c1 + [H] | 479 |
| bromo | CCCOC(=O)c1cccc(Br)c1 | CCCOC(=O)c1[c]ccc(Br)c1 + [H] | 479 |
| methylsulfonyl | CCCOC(=O)c1cccc(S(C)(=O)=O)c1 | CCCOC(=O)c1[c]ccc(S(C)(=O)=O)c1 + [H] | 479 |
| chloro | CCCOC(=O)c1cccc(Cl)c1 | CCCOC(=O)c1[c]ccc(Cl)c1 + [H] | 479 |
| methoxy | CCCOC(=O)c1cccc(OC)c1 | CCCOC(=O)c1[c]ccc(OC)c1 + [H] | 479 |
| amino | CCCOC(=O)c1cccc(N)c1 | CCCOC(=O)c1[c]ccc(N)c1 + [H] | 479 |
| dimethylamino | CCCOC(=O)c1cccc(N(C)C)c1 | CCCOC(=O)c1[c]ccc(N(C)C)c1 + [H] | 480 |
| hydroxy | CCCOC(=O)c1cccc(O)c1 | CCCOC(=O)c1[c]ccc(O)c1 + [H] | 480 |
| fluoro | CCCOC(=O)c1cccc(F)c1 | CCCOC(=O)c1[c]ccc(F)c1 + [H] | 480 |
| nitro | CCCOC(=O)c1cccc([N+](=O)[O-])c1 | CCCOC(=O)c1[c]ccc([N+](=O)[O-])c1 + [H] | 480 |

| substituent | molecule | product | bond dissociation enthalpy (kJ/mol) |
| --- | --- | --- | --- |
| fluoro | CC(C)C(N)C(=O)OCF | CC(C)C(N)[C]=O + [O]CF | 391 |
| chloro | CC(C)C(N)C(=O)OCCl | CC(C)C(N)[C]=O + [O]CCl | 399 |
| methylthio | CSCOC(=O)C(N)C(C)C | CSC[O] + CC(C)C(N)[C]=O | 403 |
| bromo | CC(C)C(N)C(=O)OCBr | CC(C)C(N)[C]=O + [O]CBr | 403 |
| acetoxy | CC(=O)OCOC(=O)C(N)C(C)C | CC(=O)OC[O] + CC(C)C(N)[C]=O | 404 |
| methoxy | COCOC(=O)C(N)C(C)C | COC[O] + CC(C)C(N)[C]=O | 404 |
| carbamoyl | CC(C)C(N)C(=O)OCC(N)=O | CC(C)C(N)[C]=O + NC(=O)C[O] | 410 |
| hydroxy | CC(C)C(N)C(=O)OCO | CC(C)C(N)[C]=O + [O]CO | 412 |
| mercapto | CC(C)C(N)C(=O)OCS | CC(C)C(N)[C]=O + [O]CS | 414 |
| tert-butyl | CC(C)C(N)C(=O)OCC(C)(C)C | CC(C)C(N)[C]=O + CC(C)(C)C[O] | 415 |
| nitro | CC(C)C(N)C(=O)OC[N+](=O)[O-] | CC(C)C(N)[C]=O + [O]C[N+](=O)[O-] | 415 |
| hydroxymethyl | CC(C)C(N)C(=O)OCCO | CC(C)C(N)[C]=O + [O]CCO | 415 |
| aminomethyl | CC(C)C(N)C(=O)OCCN | CC(C)C(N)[C]=O + NCC[O] | 415 |
| formyl | CC(C)C(N)C(=O)OCC=O | CC(C)C(N)[C]=O + [O]CC=O | 416 |
| cyclopropyl | CC(C)C(N)C(=O)OCC1CC1 | CC(C)C(N)[C]=O + [O]CC1CC1 | 416 |
| acetyl | CC(=O)COC(=O)C(N)C(C)C | CC(=O)C[O] + CC(C)C(N)[C]=O | 416 |
| isopropyl | CC(C)COC(=O)C(N)C(C)C | CC(C)C[O] + CC(C)C(N)[C]=O | 416 |
| trifluoromethyl | CC(C)C(N)C(=O)OCC(F)(F)F | CC(C)C(N)[C]=O + [O]CC(F)(F)F | 416 |
| H | COC(=O)C(N)C(C)C | C[O] + CC(C)C(N)[C]=O | 417 |
| ethynyl | C#CCOC(=O)C(N)C(C)C | C#CC[O] + CC(C)C(N)[C]=O | 417 |
| methyl | CCOC(=O)C(N)C(C)C | CC[O] + CC(C)C(N)[C]=O | 417 |
| ethyl | CCCOC(=O)C(N)C(C)C | CCC[O] + CC(C)C(N)[C]=O | 417 |
| vinyl | C=CCOC(=O)C(N)C(C)C | C=CC[O] + CC(C)C(N)[C]=O | 417 |
| amino | CC(C)C(N)C(=O)OCN | CC(C)C(N)[C]=O + NC[O] | 417 |
| dimethylamino | CC(C)C(N)C(=O)OCN(C)C | CC(C)C(N)[C]=O + CN(C)C[O] | 418 |
| methylsulfonyl | CC(C)C(N)C(=O)OCS(C)(=O)=O | CC(C)C(N)[C]=O + CS(=O)(=O)C[O] | 418 |
| cyano | CC(C)C(N)C(=O)OCC#N | CC(C)C(N)[C]=O + N#CC[O] | 418 |
| phenyl | CC(C)C(N)C(=O)OCc1ccccc1 | CC(C)C(N)[C]=O + [O]Cc1ccccc1 | 419 |
| acetamido | CC(=O)NCOC(=O)C(N)C(C)C | CC(=O)NC[O] + CC(C)C(N)[C]=O | 420 |
| benzyl | CC(C)C(N)C(=O)OCCc1ccccc1 | CC(C)C(N)[C]=O + [O]CCc1ccccc1 | 420 |
| carboxy | CC(C)C(N)C(=O)OCC(=O)O | CC(C)C(N)[C]=O + [O]CC(=O)O | 423 |
| methoxycarbonyl | COC(=O)COC(=O)C(N)C(C)C | COC(=O)C[O] + CC(C)C(N)[C]=O | 424 |

Deprotonation enthalpy:

| substituent | molecule | product | deprotonation enthalpy (kJ/mol) |
| --- | --- | --- | --- |
| nitro | C#CN1CCC([N+](=O)[O-])CC1 | C#CN1CC[C-]([N+](=O)[O-])CC1 | 1467 |
| formyl | C#CN1CCC(C=O)CC1 | C#CN1CC[C-](C=O)CC1 | 1491 |
| acetyl | C#CN1CCC(C(C)=O)CC1 | C#CN1CC[C-](C(C)=O)CC1 | 1511 |
| carboxy | C#CN1CCC(C(=O)O)CC1 | C#CN1CC[C-](C(=O)O)CC1 | 1513 |
| methylsulfonyl | C#CN1CCC(S(C)(=O)=O)CC1 | C#CN1CC[C-](S(C)(=O)=O)CC1 | 1515 |
| methoxycarbonyl | C#CN1CCC(C(=O)OC)CC1 | C#CN1CC[C-](C(=O)OC)CC1 | 1523 |
| cyano | C#CN1CCC(C#N)CC1 | C#CN1CC[C-](C#N)CC1 | 1537 |
| carbamoyl | C#CN1CCC(C(N)=O)CC1 | C#CN1CC[C-](C(N)=O)CC1 | 1540 |